Isomers of C8H9F3N2, calculated (isolated molecules, 298.15 K, ±2 kJ/mol):

| isomer | enthalpy above the lowest of these (kJ/mol) |
| --- | --- |
| CC(C)c1ncc(C(F)(F)F)cn1 | 0 |
| CC(C)c1cnc(C(F)(F)F)nc1 | 16 |
| CC(C)c1cnc(C(F)(F)F)cn1 | 19 |
| CN(C)c1ncccc1C(F)(F)F | 55 |